## Calculated bonds broken and formed (isolated molecules, 298.15 K, bond dissociation enthalpies in kJ/mol, machine-learned potential, ±1.9 kJ/mol)

C=CN(C)CCCl + N → NCCl + C=CN(C)C: ΔH 26.3 kJ/mol
  broken: C-C in C=CN(C)CCCl 329.9, N-H in N 448.6
  formed: C-N in NCCl 372.5, C-H in C=CN(C)C 379.7